Vibrations, computed (gas phase, harmonic)

**NCC(=O)N[C@@H]1CC[C@H](CS[C@@H]2CCCCCNC2)N1, C14H28N4OS**

Vibrational wavenumbers, cm⁻¹: 19, 22, 26, 36, 48, 74, 93, 108, 120, 127, 151, 158, 205, 226, 230, 235, 236, 263, 286, 310, 337, 350, 375, 399, 441, 466, 478, 480, 497, 530, 552, 582, 630, 656, 676, 701, 756, 766, 798, 798, 822, 840, 844, 866, 866, 873, 918, 923, 948, 949, 968, 980, 992, 1000, 1015, 1043, 1053, 1060, 1089, 1095, 1116, 1125, 1131, 1147, 1155, 1166, 1176, 1185, 1187, 1194, 1222, 1236, 1252, 1260, 1266, 1274, 1279, 1292, 1305, 1308, 1311, 1328, 1335, 1345, 1360, 1371, 1381, 1388, 1390, 1390, 1394, 1401, 1407, 1412, 1428, 1448, 1475, 1481, 1483, 1487, 1488, 1494, 1500, 1507, 1511, 1514, 1518, 1553, 1667, 1740, 2944, 2998, 3005, 3017, 3021, 3024, 3031, 3038, 3049, 3049, 3052, 3055, 3059, 3063, 3064, 3072, 3073, 3080, 3087, 3100, 3102, 3109, 3127, 3514, 3522, 3580, 3598, 3609
Zero-point energy: 11.730 eV
Entropy at 298.15 K (vibrations below 60 cm^-1 counted as 60): 636.8 J/(mol K)
Rotational constants (GHz): 0.581, 0.123, 0.115

**NCC(=O)Nc1ncno1, C4H6N4O2**

Vibrational wavenumbers, cm⁻¹: 46, 76, 96, 134, 231, 255, 320, 366, 508, 560, 597, 636, 744, 766, 807, 864, 892, 926, 943, 965, 977, 1039, 1095, 1179, 1198, 1209, 1276, 1334, 1390, 1403, 1480, 1490, 1559, 1654, 1671, 1803, 3057, 3108, 3271, 3533, 3547, 3621
Zero-point energy: 3.262 eV
Entropy at 298.15 K (vibrations below 60 cm^-1 counted as 60): 397.7 J/(mol K)
Rotational constants (GHz): 3.508, 0.801, 0.658

**NCC(=O)c1c(N)cc(O)c(C(=O)[C@@H]2CS[C@@H](N)C2)c1NO, C13H18N4O4S**

Vibrational wavenumbers, cm⁻¹: 21, 38, 54, 68, 84, 97, 112, 130, 149, 163, 188, 222, 233, 241, 248, 267, 282, 297, 318, 337, 347, 352, 356, 369, 376, 382, 395, 419, 432, 439, 495, 546, 570, 582, 598, 610, 636, 651, 656, 685, 700, 735, 750, 778, 796, 816, 838, 855, 868, 876, 909, 914, 922, 940, 986, 1013, 1040, 1051, 1076, 1086, 1090, 1104, 1109, 1145, 1165, 1183, 1206, 1216, 1225, 1233, 1251, 1272, 1273, 1296, 1302, 1313, 1330, 1355, 1381, 1407, 1421, 1439, 1459, 1472, 1479, 1502, 1503, 1537, 1559, 1621, 1631, 1642, 1661, 1665, 1681, 1713, 3014, 3050, 3086, 3099, 3105, 3133, 3144, 3144, 3162, 3419, 3494, 3501, 3508, 3569, 3577, 3591, 3712, 3828
Zero-point energy: 8.764 eV
Entropy at 298.15 K (vibrations below 60 cm^-1 counted as 60): 626.8 J/(mol K)
Rotational constants (GHz): 0.545, 0.143, 0.122

**NCC(=O)c1c(N)cc(O)c(C(=O)[C@@H]2CS[C@H](N)C2)c1NO, C13H18N4O4S**

Vibrational wavenumbers, cm⁻¹: 25, 35, 43, 70, 83, 100, 107, 122, 152, 160, 189, 213, 221, 230, 264, 283, 286, 308, 309, 336, 343, 352, 383, 398, 405, 411, 425, 430, 443, 483, 529, 545, 568, 583, 606, 618, 637, 649, 674, 716, 725, 753, 792, 804, 816, 840, 852, 858, 865, 875, 891, 912, 914, 983, 988, 1004, 1024, 1046, 1072, 1088, 1092, 1106, 1133, 1158, 1161, 1180, 1195, 1229, 1239, 1243, 1262, 1283, 1292, 1305, 1309, 1327, 1333, 1352, 1398, 1433, 1434, 1446, 1466, 1477, 1479, 1494, 1505, 1521, 1570, 1620, 1633, 1643, 1653, 1667, 1678, 1718, 3018, 3054, 3057, 3068, 3082, 3124, 3135, 3136, 3200, 3345, 3397, 3501, 3506, 3567, 3591, 3596, 3596, 3707
Zero-point energy: 8.775 eV
Entropy at 298.15 K (vibrations below 60 cm^-1 counted as 60): 622.7 J/(mol K)
Rotational constants (GHz): 0.398, 0.175, 0.134